Computed forces (±0.2 kcal/mol/Å), one bond to hydrogen stretched or pressed. Atoms in the order of the SMILES, hydrogens last

molecule	bond	relaxed length (Å)	length (Å)	force on H, away from its neighbour (kcal/mol/Å)	energy above the relaxed shape (kcal/mol)
C=CC/C=C\O[C@H](C=C)C=O	C1–H13	1.081	1.297	-96.4	12.7
C#CC1=CCCC1	C7–H15	1.092	1.311	-87.3	11.8
CS(=O)(=O)OCCC(F)F	C1–H11	1.086	1.302	-94.9	12.6
CN(C)/C=N/C(=O)CC#N	C3–H14	1.086	0.956	149.6	8.6
COCC(=O)O/N=C\NC(C)=O	C3–H17	1.088	1.001	86.6	3.5
CC#C/C=C\CC(N)=O	C1–H11	1.089	0.959	147.3	8.4
COC(=O)N[C@H](OC)C(=O)O	C8–H17	1.088	1.196	-60.8	3.6
C/N=C(/C[SiH3])CCO	C6–H17	1.092	0.962	144.9	8.3